Isomers of C6H10O4 (computed, isolated molecules, 298.15 K, ±0.02 eV):

| isomer | ΔH relative to the lowest isomer listed (eV) |
| --- | --- |
| COC(=O)[C@@H]1CO[C@H](O)C1 | 0.661 |
| C=CC(O)(O)COC(C)=O | 0.787 |
| CC(=O)CC(=O)CC(O)O | 0.587 |
| O=CC[C@@H](O)[C@@H](O)[C@@H]1CO1 | 2.239 |
| O=C(OO)[C@@H]1CCC[C@@H]1O | 2.732 |
| CC(=O)[C@@H](CCO)C(=O)O | 0.227 |
| COC(=O)COCC(C)=O | 1.199 |
| CC(=O)COCOCC=O | 1.991 |
| COOC(=O)CCC(C)=O | 3.054 |
| CCC(=O)OC(=O)COC | 0.837 |
| CCC(=O)OCOC(C)=O | 0.000 |
| COC[C@@H](C=O)OC(C)=O | 1.338 |